Calculated heats of reaction (isolated molecules, 298.15 K, from a machine-learned potential, ±3 kJ/mol)

reaction: type | ΔH (kJ/mol) | Gibbs energy of reaction (kJ/mol)
C=CCSC=Cc1ccc(C#N)cc1 + hydrogen chloride, Cl ⇌ C=CCSCC(Cl)c1ccc(C#N)cc1: addition of hydrogen chloride to the C=C bond | -43 | 4
C=CCSC=Cc1ccc(C#N)cc1 + methane, C ⇌ propene, C=CC + CSC=Cc1ccc(C#N)cc1: exchange of groups with methane | 17 | 6
C=CCSC=Cc1ccc(C#N)cc1 + hydrogen, [H][H] ⇌ C=CCSCCc1ccc(C#N)cc1: hydrogenation of the C=C bond | -104 | -69
C=CCSC=Cc1ccc(C#N)cc1 + bromine, BrBr ⇌ N#Cc1ccc(C=CSCC(Br)CBr)cc1: addition of bromine to the C=C bond | -121 | -67